## Bond lengths and angles (computed, gas phase, atoms numbered as in the SMILES, hydrogens last)

### NC#Cc1cc(Br)c([C@H](CCCO)NN)o1

bond: length (Å)
- N1-C2: 1.348
- C2#C3: 1.209
- C3-C4: 1.407
- C4:C5: 1.362
- C5:C6: 1.423
- C6-Br7: 1.866
- C6:C8: 1.361
- C8-C9: 1.491
- C9-C10: 1.528
- C10-C11: 1.529
- C11-C12: 1.522
- C12-O13: 1.416
- C9-N14: 1.475
- N14-N15: 1.426
- C8:O16: 1.364
- O16:C4: 1.375

angle: value (degrees)
- N1-C2-C3: 176.8
- C2-C3-C4: 179.5
- C3-C4-C5: 132.5
- C3-C4-O16: 117.7
- C5-C4-O16: 109.7
- C4-C5-C6: 105.8
- C5-C6-Br7: 126.4
- C5-C6-C8: 107.9
- Br7-C6-C8: 125.8
- C6-C8-C9: 132.8
- C6-C8-O16: 108.8
- C9-C8-O16: 118.3
- C8-C9-C10: 111.6
- C8-C9-N14: 113.3

### N/C(=C(/F)[C@H]1CCCC[C@H]1C(F)F)[C@H]1CCCCCCO1

bond: length (Å)
- N1-C2: 1.404
- C2=C3: 1.336
- C3-F4: 1.373
- C3-C5: 1.492
- C5-C6: 1.541
- C6-C7: 1.527
- C7-C8: 1.525
- C8-C9: 1.525
- C9-C10: 1.528
- C10-C11: 1.509
- C11-F12: 1.370
- C11-F13: 1.358
- C2-C14: 1.508
- C14-C15: 1.530
- C15-C16: 1.523
- C16-C17: 1.527
- C17-C18: 1.536
- C18-C19: 1.534
- C19-C20: 1.523
- C20-O21: 1.418
- C10-C5: 1.542
- O21-C14: 1.426

angle: value (degrees)
- N1-C2-C3: 124.1
- N1-C2-C14: 114.6
- C3-C2-C14: 121.2
- C2-C3-F4: 117.3
- C2-C3-C5: 128.1
- F4-C3-C5: 114.6
- C3-C5-C6: 112.8
- C3-C5-C10: 115.5
- C6-C5-C10: 108.7
- C5-C6-C7: 114.2
- C6-C7-C8: 111.3
- C7-C8-C9: 111.1
- C8-C9-C10: 110.2
- C9-C10-C11: 110.7

### N/C(=C(/F)[C@H]1CCCC[C@H]1C(F)F)[C@@H]1CCCCCCO1

bond: length (Å)
- N1-C2: 1.394
- C2=C3: 1.339
- C3-F4: 1.373
- C3-C5: 1.498
- C5-C6: 1.539
- C6-C7: 1.529
- C7-C8: 1.526
- C8-C9: 1.526
- C9-C10: 1.525
- C10-C11: 1.506
- C11-F12: 1.370
- C11-F13: 1.360
- C2-C14: 1.510
- C14-C15: 1.521
- C15-C16: 1.526
- C16-C17: 1.532
- C17-C18: 1.544
- C18-C19: 1.529
- C19-C20: 1.515
- C20-O21: 1.419
- C10-C5: 1.542
- O21-C14: 1.426

angle: value (degrees)
- N1-C2-C3: 124.8
- N1-C2-C14: 113.5
- C3-C2-C14: 121.5
- C2-C3-F4: 116.4
- C2-C3-C5: 128.9
- F4-C3-C5: 114.7
- C3-C5-C6: 112.9
- C3-C5-C10: 114.3
- C6-C5-C10: 108.7
- C5-C6-C7: 114.3
- C6-C7-C8: 112.0
- C7-C8-C9: 111.7
- C8-C9-C10: 109.4
- C9-C10-C11: 112.7

### N/C(=C(/F)[C@H]1CCCC[C@@H]1C(F)F)[C@@H]1CCCCCCO1

bond: length (Å)
- N1-C2: 1.411
- C2=C3: 1.339
- C3-F4: 1.365
- C3-C5: 1.494
- C5-C6: 1.534
- C6-C7: 1.523
- C7-C8: 1.523
- C8-C9: 1.524
- C9-C10: 1.528
- C10-C11: 1.510
- C11-F12: 1.359
- C11-F13: 1.371
- C2-C14: 1.515
- C14-C15: 1.518
- C15-C16: 1.527
- C16-C17: 1.534
- C17-C18: 1.537
- C18-C19: 1.529
- C19-C20: 1.517
- C20-O21: 1.424
- C10-C5: 1.541
- O21-C14: 1.430

angle: value (degrees)
- N1-C2-C3: 121.3
- N1-C2-C14: 110.9
- C3-C2-C14: 127.8
- C2-C3-F4: 120.2
- C2-C3-C5: 127.8
- F4-C3-C5: 112.0
- C3-C5-C6: 110.9
- C3-C5-C10: 112.4
- C6-C5-C10: 110.1
- C5-C6-C7: 111.5
- C6-C7-C8: 110.8
- C7-C8-C9: 110.9
- C8-C9-C10: 111.0
- C9-C10-C11: 111.5

### N/C(=C\NC(=O)c1noc(F)n1)c1ccnc2c1S[C@H]1CC[C@H]21

bond: length (Å)
- N1-C2: 1.386
- C2=C3: 1.349
- C3-N4: 1.409
- N4-C5: 1.349
- C5=O6: 1.219
- C5-C7: 1.496
- C7:N8: 1.305
- N8:O9: 1.412
- O9:C10: 1.318
- C10-F11: 1.290
- C10:N12: 1.282
- C2-C13: 1.476
- C13:C14: 1.405
- C14:C15: 1.382
- C15:N16: 1.345
- N16:C17: 1.320
- C17:C18: 1.424
- C18-S19: 1.788
- S19-C20: 1.816
- C20-C21: 1.542
- C21-C22: 1.571
- C22-C23: 1.546
- N12:C7: 1.381
- C18:C13: 1.391
- C23-C20: 1.508
- C23-C17: 1.490

angle: value (degrees)
- N1-C2-C3: 125.5
- N1-C2-C13: 115.9
- C3-C2-C13: 118.3
- C2-C3-N4: 126.9
- C3-N4-C5: 127.9
- N4-C5-O6: 126.7
- N4-C5-C7: 111.9
- O6-C5-C7: 121.4
- C5-C7-N8: 121.6
- C5-C7-N12: 122.9
- N8-C7-N12: 115.5
- C7-N8-O9: 102.8
- N8-O9-C10: 105.0
- O9-C10-F11: 116.1

### N/C(=C\NC(=O)c1noc(F)n1)c1ccnc2c1S[C@H]1CC[C@@H]21

bond: length (Å)
- N1-C2: 1.386
- C2=C3: 1.349
- C3-N4: 1.409
- N4-C5: 1.349
- C5=O6: 1.219
- C5-C7: 1.496
- C7:N8: 1.304
- N8:O9: 1.412
- O9:C10: 1.318
- C10-F11: 1.290
- C10:N12: 1.282
- C2-C13: 1.477
- C13:C14: 1.400
- C14:C15: 1.385
- C15:N16: 1.339
- N16:C17: 1.326
- C17:C18: 1.405
- C18-S19: 1.759
- S19-C20: 1.813
- C20-C21: 1.546
- C21-C22: 1.548
- C22-C23: 1.545
- N12:C7: 1.381
- C18:C13: 1.396
- C23-C20: 1.545
- C23-C17: 1.501

angle: value (degrees)
- N1-C2-C3: 125.5
- N1-C2-C13: 115.7
- C3-C2-C13: 118.5
- C2-C3-N4: 126.8
- C3-N4-C5: 127.8
- N4-C5-O6: 126.6
- N4-C5-C7: 111.9
- O6-C5-C7: 121.4
- C5-C7-N8: 121.6
- C5-C7-N12: 122.9
- N8-C7-N12: 115.4
- C7-N8-O9: 102.8
- N8-O9-C10: 105.0
- O9-C10-F11: 116.1